Reaction enthalpies from bond strengths (calculated, isolated molecules, 298.15 K, bond dissociation enthalpies in kcal/mol, from a machine-learned potential, ±0.6 kcal/mol)

CCC1CC(Br)CCC1=O + hydrogen fluoride (F) → fluoromethane (CF) + CC1CC(Br)CCC1=O: ΔH 13.7 kcal/mol
  broken: C-C in CCC1CC(Br)CCC1=O 89.8, F-H in hydrogen fluoride (F) 136.3
  formed: C-F in fluoromethane (CF) 110.3, C-H in CC1CC(Br)CCC1=O 102.1

CCC1CC(C(C)C)CCC1=O + chlorine (ClCl) → chloroethane (CCCl) + CC(C)C1CCC(=O)C(Cl)C1: ΔH -21.7 kcal/mol
  broken: C-C in CCC1CC(C(C)C)CCC1=O 80.2, Cl-Cl in chlorine (ClCl) 57.8
  formed: C-Cl in chloroethane (CCCl) 84.7, C-Cl in CC(C)C1CCC(=O)C(Cl)C1 75.0